(AlP)15 clusters by shape (from a machine-learned potential, ±0.017 eV), calculated:

| shape | neighbours per atom | length × width × height (Å) | energy above the lowest of the shapes tried (eV) |
| --- | --- | --- | --- |
| hollow cage | 3.0 | 9.6 × 9.3 × 4.4 | 1.28 |
| stack of 5 rings of 6 atoms | 3.6 | 9.6 × 5.2 × 4.5 | 0.00 |

Lowest (Å):
30
Al15P15
Al      1.863     -0.024      0.166
P       1.284      2.165     -0.179
Al     -0.913      1.615      0.161
P      -2.520      0.016     -0.172
Al     -0.943     -1.610      0.171
P       1.243     -2.206     -0.162
P       2.619     -0.021      2.343
Al      1.100      1.862      2.226
P      -1.283      2.278      2.337
Al     -2.158      0.020      2.233
P      -1.332     -2.253      2.350
Al      1.062     -1.878      2.239
Al      2.024     -0.009      4.644
P       1.320      2.245      4.641
Al     -0.991      1.771      4.643
P      -2.588      0.035      4.647
Al     -1.023     -1.733      4.650
P       1.280     -2.250      4.648
P       2.621     -0.017      6.945
Al      1.102      1.869      7.054
P      -1.284      2.286      6.947
Al     -2.156      0.029      7.061
P      -1.326     -2.245      6.952
Al      1.066     -1.871      7.060
Al      1.870     -0.004      9.123
P       1.291      2.187      9.456
Al     -0.906      1.633      9.125
P      -2.513      0.036      9.466
Al     -0.938     -1.591      9.128
P       1.249     -2.183      9.464

(BeS)6 clusters by shape (machine-learned potential, ±0.4 kcal/mol):

| shape | neighbours per atom | length × width × height (Å) | energy above the lowest (kcal/mol) |
| --- | --- | --- | --- |
| puckered ring | 2.0 | 5.4 × 4.7 × 3.2 | 65.2 |
| six-sided drum | 3.0 | 4.3 × 3.7 × 2.5 | 0.0 |
| flat sheet | 2.7 | 8.9 × 2.9 × 0.6 | 62.1 |

Lowest (Å):
S (0.94, 0.26, -2.42); S (-1.51, -1.12, -0.03); Be (0.25, -1.00, -1.01); S (-1.28, 2.53, -0.53); Be (0.21, 2.26, 0.83); Be (-1.53, 0.82, 0.51); Be (0.43, 1.93, -1.42); Be (0.03, -0.68, 1.24); S (-0.48, 1.00, 2.24); S (1.74, -1.27, 0.35); Be (2.00, 0.44, -0.69); S (1.97, 2.38, -0.15)

(KCl)24 clusters by shape (±0.4 kcal/mol):

shape                         neighbours per atom  length × width × height (Å)  energy above the lowest of the shapes tried (kcal/mol)
block of 3 × 4 × 4 atoms      4.3                  9.4 × 9.4 × 6.2              0.0
stack of 6 rings of 8 atoms   3.7                  15.1 × 7.4 × 7.4             70.8
stack of 4 rings of 12 atoms  3.5                  11.5 × 11.4 × 9.1            99.8
block of 2 × 4 × 6 atoms      4.2                  15.3 × 9.2 × 3.2             19.5
stack of 8 rings of 6 atoms   3.8                  21.2 × 6.1 × 5.3             58.4

Lowest (Å):
atom,x,y,z
K,0.140,0.200,0.211
Cl,0.028,0.041,3.153
K,0.060,0.074,6.212
Cl,0.109,0.140,9.179
Cl,0.013,3.143,0.058
K,0.007,3.126,3.139
Cl,-0.023,3.130,6.190
K,0.050,3.108,9.245
K,0.051,6.205,0.088
Cl,-0.014,6.179,3.143
K,0.006,6.183,6.194
Cl,0.019,6.170,9.276
Cl,0.104,9.173,0.156
K,0.059,9.234,3.123
Cl,0.030,9.266,6.182
K,0.147,9.113,9.124
Cl,3.098,0.040,0.041
K,3.107,0.020,3.147
Cl,3.105,-0.006,6.175
K,3.101,0.065,9.249
K,3.093,3.145,0.025
Cl,3.104,3.105,3.110
K,3.098,3.101,6.219
Cl,3.095,3.140,9.327
Cl,3.095,6.172,-0.001
K,3.105,6.214,3.107
Cl,3.104,6.208,6.217
K,3.099,6.167,9.302
K,3.096,9.247,0.080
Cl,3.104,9.323,3.156
K,3.108,9.290,6.184
Cl,3.105,9.273,9.291
K,6.056,0.205,0.206
Cl,6.186,0.052,3.148
K,6.150,0.081,6.209
Cl,6.093,0.141,9.177
Cl,6.172,3.147,0.048
K,6.201,3.135,3.133
Cl,6.218,3.135,6.186
K,6.139,3.108,9.242
K,6.141,6.207,0.082
Cl,6.226,6.187,3.137
K,6.203,6.186,6.190
Cl,6.178,6.167,9.274
Cl,6.088,9.175,0.148
K,6.148,9.243,3.116
Cl,6.187,9.269,6.178
K,6.062,9.110,9.121

(LiCl)12 clusters by shape (±0.017 eV):

shape                         neighbours per atom  length × width × height (Å)  energy above the lowest of the shapes tried (eV)
block of 2 × 3 × 4 atoms      3.8                  7.4 × 5.1 × 2.7              0.00
stack of 2 rings of 12 atoms  3.0                  8.4 × 8.4 × 2.8              1.18
stack of 3 rings of 8 atoms   3.3                  5.9 × 5.8 × 4.9              0.60
hollow cage                   3.0                  6.4 × 6.3 × 6.3              0.04
stack of 4 rings of 6 atoms   3.5                  7.4 × 5.0 × 4.4              0.06
block of 2 × 2 × 6 atoms      3.7                  11.7 × 2.8 × 2.7             0.12

Lowest (Å):
atom,x,y,z
Li,0.237,0.106,0.141
Cl,-0.198,-0.227,2.360
Li,0.127,-0.017,4.743
Cl,-0.128,-0.031,7.105
Cl,-0.241,2.336,-0.147
Li,-0.021,2.336,2.292
Cl,-0.153,2.341,4.651
Li,0.073,2.342,7.024
Li,0.243,4.566,0.138
Cl,-0.191,4.905,2.357
Li,0.134,4.698,4.741
Cl,-0.120,4.715,7.102
Cl,2.463,-0.041,-0.079
Li,2.206,-0.023,2.281
Cl,2.528,-0.233,4.662
Li,2.098,0.108,6.881
Li,2.270,2.334,-0.004
Cl,2.496,2.334,2.369
Li,2.362,2.338,4.727
Cl,2.586,2.337,7.164
Cl,2.469,4.708,-0.083
Li,2.213,4.693,2.277
Cl,2.538,4.905,4.659
Li,2.106,4.567,6.879

(LiF)10 clusters by shape (±0.017 eV):

| shape | neighbours per atom | length × width × height (Å) | energy above the lowest of the shapes tried (eV) |
| --- | --- | --- | --- |
| hollow cage | 3.0 | 5.3 × 4.9 × 3.9 | 0.05 |
| stack of 2 rings of 10 atoms | 3.0 | 5.7 × 5.5 × 2.0 | 0.48 |
| block of 2 × 2 × 5 atoms | 3.6 | 7.3 × 2.1 × 2.0 | 0.00 |

Lowest (Å):
Li 0.101 0.091 0.187
F -0.089 -0.087 1.966
Li 0.009 0.023 3.773
F -0.102 -0.079 5.581
Li 0.076 0.107 7.362
F 0.001 1.888 0.108
Li 0.012 1.878 1.942
F -0.077 1.957 3.768
Li -0.008 1.883 5.595
F -0.033 1.905 7.428
F 1.897 -0.041 0.121
Li 1.872 -0.022 1.954
F 1.945 -0.091 3.782
Li 1.859 -0.007 5.607
F 1.871 -0.015 7.441
Li 1.797 1.756 0.189
F 1.973 1.944 1.969
Li 1.859 1.844 3.776
F 1.955 1.958 5.583
Li 1.763 1.782 7.362

CsCl clusters by size (errors not measured):

units  neighbours per atom  mean bond (Å)  binding energy per unit, from single units (eV)
2      2.0                  3.13           0.84
3      2.7                  3.24           1.01
4      3.0                  3.25           1.30
5      3.4                  3.33           1.29
6      3.3                  3.29           1.41
8      3.5                  3.30           1.47